Bond strengths of CC(=O)OC(O)Cc1ccc(C)cc1 (computed, gas phase, 298.15 K, ±0.6 kcal/mol)

bond: radicals formed; bond dissociation enthalpy (kcal/mol)
C-H: CC(=O)OC(O)Cc1c[c]c(C)cc1 + [H]; 112.5
C-H: CC(=O)OC(O)Cc1[c]cc(C)cc1 + [H]; 112.4
O-H: CC(=O)OC([O])Cc1ccc(C)cc1 + [H]; 107.9
C-C: [CH2]C(O)OC(C)=O + Cc1cc[c]cc1; 105.4
C-C: CC(=O)OC(O)Cc1cc[c]cc1 + [CH3]; 103.4
C-O: CC(=O)O[CH]Cc1ccc(C)cc1 + [OH]; 103.1
C-O: C[C]=O + Cc1ccc(CC([O])O)cc1; 100.5
C-H: [CH2]C(=O)OC(O)Cc1ccc(C)cc1 + [H]; 98.6
C-H: CC(=O)O[C](O)Cc1ccc(C)cc1 + [H]; 97.8
C-C: [CH3] + Cc1ccc(CC(O)O[C]=O)cc1; 95.2
C-O: CC([O])=O + Cc1ccc(C[CH]O)cc1; 93.8
C-H: CC(=O)OC(O)[CH]c1ccc(C)cc1 + [H]; 90.5
C-H: [CH2]c1ccc(CC(O)OC(C)=O)cc1 + [H]; 89.4
C-C: CC(=O)O[CH]O + [CH2]c1ccc(C)cc1; 79.4